**Conformers (computed, isolated molecules, atoms numbered as in the SMILES, hydrogens last, ±0.1 kcal/mol)**

**CC#CCC(=O)SCC(F)F**

conformer: shape, relative energy (kcal/mol)
1: C3-C4-C5-O6 90°; C4-C5-S7-C8 178°; C5-S7-C8-C9 -80°; S7-C8-C9-F10 176°, 0.00
2: C3-C4-C5-O6 -84°; C4-C5-S7-C8 -176°; C5-S7-C8-C9 -80°; S7-C8-C9-F10 -65°, 0.15
3: C3-C4-C5-O6 -8°; C4-C5-S7-C8 178°; C5-S7-C8-C9 81°; S7-C8-C9-F10 65°, 0.18
4: C3-C4-C5-O6 8°; C4-C5-S7-C8 -177°; C5-S7-C8-C9 -81°; S7-C8-C9-F10 -65°, 0.20
5: C3-C4-C5-O6 -60°; C4-C5-S7-C8 179°; C5-S7-C8-C9 81°; S7-C8-C9-F10 65°, 0.23

19
CC#CCC(=O)SCC(F)F conformer 1, 0.00 kcal/mol
C 1.6505 -3.4478 0.2944
C 1.3874 -2.2458 -0.4897
C 1.1748 -1.2534 -1.1396
C 0.8952 -0.0295 -1.8856
C 0.2712 1.0067 -0.9619
O 0.9146 1.8040 -0.3291
S -1.4979 0.9035 -0.8895
C -1.7846 2.2051 0.3169
C -1.5424 1.7317 1.7278
F -1.7011 2.7832 2.5737
F -2.4675 0.8008 2.0737
H 2.7157 -3.5538 0.4889
H 1.1322 -3.3995 1.2500
H 1.3082 -4.3350 -0.2342
H 0.2207 -0.2387 -2.7168
H 1.8144 0.4033 -2.2779
H -2.8215 2.5198 0.2196
H -1.1182 3.0354 0.0980
H -0.5517 1.3098 1.8816

19
CC#CCC(=O)SCC(F)F conformer 2, 0.15 kcal/mol
C -1.7485 3.5598 -1.6595
C -0.6614 2.6793 -1.2446
C 0.2425 1.9610 -0.8988
C 1.3132 1.0688 -0.4631
C 0.7377 -0.0741 0.3611
O 0.4972 0.0117 1.5380
S 0.4457 -1.5411 -0.5891
C -0.3142 -2.5426 0.6964
C 0.7045 -3.1640 1.6179
F 1.4733 -4.0498 0.9346
F 0.0484 -3.8656 2.5791
H -2.6831 3.2602 -1.1895
H -1.8824 3.5252 -2.7387
H -1.5382 4.5884 -1.3732
H 1.8503 0.6714 -1.3252
H 2.0195 1.6000 0.1742
H -0.9861 -1.9138 1.2750
H -0.8735 -3.3350 0.2033
H 1.3551 -2.4397 2.1021

19
CC#CCC(=O)SCC(F)F conformer 3, 0.18 kcal/mol
C -4.2881 -0.1485 1.0908
C -2.8494 0.0139 1.2725
C -1.6611 0.1498 1.4165
C -0.2242 0.3102 1.5822
C 0.5745 -0.1461 0.3702
O 0.1192 -0.7152 -0.5849
S 2.3054 0.2534 0.5256
C 2.8803 -0.4897 -1.0074
C 2.6357 0.3986 -2.2009
F 3.3746 1.5326 -2.1004
F 3.0556 -0.2520 -3.3178
H -4.5003 -0.5989 0.1235
H -4.7045 -0.7897 1.8649
H -4.7922 0.8148 1.1370
H 0.0344 1.3522 1.7812
H 0.1353 -0.2649 2.4388
H 3.9500 -0.6601 -0.9051
H 2.3629 -1.4344 -1.1536
H 1.5920 0.6741 -2.3329

19
CC#CCC(=O)SCC(F)F conformer 4, 0.20 kcal/mol
C 0.2749 -3.7808 2.2937
C -0.3379 -2.7151 1.5081
C -0.8366 -1.8345 0.8546
C -1.4334 -0.7658 0.0680
C -0.4077 0.1849 -0.5310
O 0.7827 0.0235 -0.5087
S -1.1804 1.5943 -1.3025
C 0.3024 2.3885 -1.9371
C 1.0171 3.1921 -0.8804
F 0.2435 4.2341 -0.4825
F 2.1446 3.7196 -1.4256
H 1.1233 -4.2068 1.7620
H -0.4417 -4.5764 2.4874
H 0.6280 -3.3994 3.2497
H -2.0167 -1.1719 -0.7617
H -2.1264 -0.1757 0.6708
H 0.9734 1.6235 -2.3195
H -0.0046 3.0545 -2.7409
H 1.2956 2.6115 -0.0043

**CC(=O)Nc1ncc(C)cn1**

1: C1-C2-N4-C5 0°; C2-N4-C5-N6 180°, 0.00
2: C1-C2-N4-C5 -179°; C2-N4-C5-N6 16°, 3.87

**COC[C@H](Br)CCOc1ccccc1**

1: C1-O2-C3-C4 -176°; O2-C3-C4-Br5 70°; C3-C4-C6-C7 -172°; C4-C6-C7-O8 61°; C6-C7-O8-C9 -180°, 0.00
2: C1-O2-C3-C4 76°; O2-C3-C4-Br5 -174°; C3-C4-C6-C7 -67°; C4-C6-C7-O8 -56°; C6-C7-O8-C9 176°, 0.32
3: C1-O2-C3-C4 -168°; O2-C3-C4-Br5 -175°; C3-C4-C6-C7 58°; C4-C6-C7-O8 -77°; C6-C7-O8-C9 176°, 0.42
4: C1-O2-C3-C4 -177°; O2-C3-C4-Br5 -179°; C3-C4-C6-C7 63°; C4-C6-C7-O8 -65°; C6-C7-O8-C9 -77°, 0.53
5: C1-O2-C3-C4 178°; O2-C3-C4-Br5 -65°; C3-C4-C6-C7 -173°; C4-C6-C7-O8 62°; C6-C7-O8-C9 -179°, 0.58

**NS(=O)(=O)C[C@]1(Cl)C[C@H]2SCO[C@H]2N1C(F)F**

1: H18-N1-S2-O3 54°; N1-S2-C5-C6 76°; S2-C5-C6-Cl7 -174°; C13-N14-C15-F16 -54°, 0.00
2: H18-N1-S2-O3 -1°; N1-S2-C5-C6 -166°; S2-C5-C6-Cl7 -170°; C13-N14-C15-F16 -50°, 2.54
3: H18-N1-S2-O3 135°; N1-S2-C5-C6 176°; S2-C5-C6-Cl7 177°; C13-N14-C15-F16 92°, 3.31
4: H18-N1-S2-O3 -152°; N1-S2-C5-C6 -85°; S2-C5-C6-Cl7 61°; C13-N14-C15-F16 -163°, 3.71